Bond strengths, calculated (isolated molecules, 298.15 K, some bonds left out, machine-learned potential, ±0.03 eV)

CSc1cccc(C(=O)NCc2ccccc2)c1:

bond	radicals formed	bond dissociation enthalpy (eV)
C-H	CSc1[c]ccc(C(=O)NCc2ccccc2)c1 + [H] (hydrogen atom)	4.894
C-H	CSc1cccc(C(=O)NCc2cc[c]cc2)c1 + [H] (hydrogen atom)	4.890
C-H	CSc1c[c]cc(C(=O)NCc2ccccc2)c1 + [H] (hydrogen atom)	4.889
C-H	CSc1cccc(C(=O)NCc2c[c]ccc2)c1 + [H] (hydrogen atom)	4.879
C-H	CSc1cccc(C(=O)NCc2[c]cccc2)c1 + [H] (hydrogen atom)	4.871
C-H	CSc1cc[c]c(C(=O)NCc2ccccc2)c1 + [H] (hydrogen atom)	4.833
C-H	CSc1[c]c(C(=O)NCc2ccccc2)ccc1 + [H] (hydrogen atom)	4.809
N-H	CSc1cccc(C(=O)[N]Cc2ccccc2)c1 + [H] (hydrogen atom)	4.629
C-C	CSc1c[c]ccc1 + O=[C]NCc1ccccc1	4.411
C-N	CSc1cccc([C]=O)c1 + [NH]Cc1ccccc1	4.206
C-C	[CH2]NC(=O)c1cccc(SC)c1 + [c]1ccccc1 (phenyl radical)	4.154
C-H	[CH2]Sc1cccc(C(=O)NCc2ccccc2)c1 + [H] (hydrogen atom)	4.115
C-S	C[S] + O=C(NCc1ccccc1)c1c[c]ccc1	3.771
C-N	CSc1cccc(C([NH])=O)c1 + [CH2]c1ccccc1 (benzyl radical)	3.572
C-H	CSc1cccc(C(=O)N[CH]c2ccccc2)c1 + [H] (hydrogen atom)	3.555
C-S	[CH3] (methyl radical) + O=C(NCc1ccccc1)c1cccc([S])c1	2.948

NCCNC(=O)C(CC=O)Cc1ccccc1:

bond	radicals formed	bond dissociation enthalpy (eV)
C-H	NCCNC(=O)C(CC=O)Cc1cc[c]cc1 + [H] (hydrogen atom)	4.900
C-H	NCCNC(=O)C(CC=O)Cc1c[c]ccc1 + [H] (hydrogen atom)	4.882
C-H	NCCNC(=O)C(CC=O)Cc1[c]cccc1 + [H] (hydrogen atom)	4.869
N-H	NCC[N]C(=O)C(CC=O)Cc1ccccc1 + [H] (hydrogen atom)	4.656
C-C	[CH2]C(CC=O)C(=O)NCCN + [c]1ccccc1 (phenyl radical)	4.504
N-H	[NH]CCNC(=O)C(CC=O)Cc1ccccc1 + [H] (hydrogen atom)	4.332
C-N	[NH]CCN + O=[C]C(CC=O)Cc1ccccc1	4.318
C-N	[CH2]CN + [NH]C(=O)C(CC=O)Cc1ccccc1	4.279
C-H	NCCNC(=O)[C](CC=O)Cc1ccccc1 + [H] (hydrogen atom)	4.065
C-H	NC[CH]NC(=O)C(CC=O)Cc1ccccc1 + [H] (hydrogen atom)	4.013
C-H	N[CH]CNC(=O)C(CC=O)Cc1ccccc1 + [H] (hydrogen atom)	3.973
C-H	NCCNC(=O)C([CH]C=O)Cc1ccccc1 + [H] (hydrogen atom)	3.940
C-H	NCCNC(=O)C(C[C]=O)Cc1ccccc1 + [H] (hydrogen atom)	3.923
C-H	NCCNC(=O)C([CH]c1ccccc1)CC=O + [H] (hydrogen atom)	3.913
C-C	NCCN[C]=O + O=CC[CH]Cc1ccccc1	3.828
C-N	[NH2] (amino radical) + [CH2]CNC(=O)C(CC=O)Cc1ccccc1	3.764
C-C	[CH2]C(Cc1ccccc1)C(=O)NCCN + [CH]=O (formyl radical)	3.718
C-C	NCCNC(=O)[CH]Cc1ccccc1 + [CH2]C=O	3.436
C-C	[CH2]N + [CH2]NC(=O)C(CC=O)Cc1ccccc1	3.354
C-C	NCCNC(=O)[CH]CC=O + [CH2]c1ccccc1 (benzyl radical)	3.178

N#CCCC(N=O)c1ccncc1:

bond	radicals formed	bond dissociation enthalpy (eV)
C-C	[C]#N + [CH2]CC(N=O)c1ccncc1	5.234
C-H	N#CCCC(N=O)c1[c]cncc1 + [H] (hydrogen atom)	4.916
C-H	N#CCCC(N=O)c1c[c]ncc1 + [H] (hydrogen atom)	4.662
C-H	N#C[CH]CC(N=O)c1ccncc1 + [H] (hydrogen atom)	4.091
C-C	[CH2]C#N + [CH2]C(N=O)c1ccncc1	3.635
C-C	N#CCC[CH]N=O + [c]1ccncc1	3.142
C-H	N#CCC[C](N=O)c1ccncc1 + [H] (hydrogen atom)	2.914
C-C	[CH2]CC#N + O=N[CH]c1ccncc1	2.499
C-N	N#CCC[CH]c1ccncc1 + [N]=O	1.224